## Conformers (computed, gas phase, atoms numbered as in the SMILES, hydrogens last, machine-learned potential, ±0.1 kcal/mol)

### CS(=O)(=O)[C@]1(COC2CCCC2)CCN[C@H]2CCO[C@]2(F)C1

| conformer | shape | energy above the lowest (kcal/mol) |
| --- | --- | --- |
| 1 | C1-S2-C5-C6 -73°; S2-C5-C6-O7 66°; C5-C6-O7-C8 175°; C6-O7-C8-C9 -73° | 0.00 |
| 2 | C1-S2-C5-C6 75°; S2-C5-C6-O7 -70°; C5-C6-O7-C8 174°; C6-O7-C8-C9 -81° | 0.49 |
| 3 | C1-S2-C5-C6 -74°; S2-C5-C6-O7 64°; C5-C6-O7-C8 -177°; C6-O7-C8-C9 175° | 0.68 |
| 4 | C1-S2-C5-C6 -74°; S2-C5-C6-O7 65°; C5-C6-O7-C8 176°; C6-O7-C8-C9 71° | 0.81 |
| 5 | C1-S2-C5-C6 70°; S2-C5-C6-O7 -72°; C5-C6-O7-C8 179°; C6-O7-C8-C9 73° | 1.31 |

### CS(=O)(=O)[C@]1(COC2CCCC2)CCN[C@H]2CCO[C@@]2(F)C1

| conformer | shape | energy above the lowest (kcal/mol) |
| --- | --- | --- |
| 1 | C1-S2-C5-C6 -73°; S2-C5-C6-O7 66°; C5-C6-O7-C8 164°; C6-O7-C8-C9 68° | 0.00 |
| 2 | C1-S2-C5-C6 59°; S2-C5-C6-O7 -76°; C5-C6-O7-C8 -179°; C6-O7-C8-C9 166° | 0.70 |
| 3 | C1-S2-C5-C6 -73°; S2-C5-C6-O7 65°; C5-C6-O7-C8 168°; C6-O7-C8-C9 -68° | 1.59 |
| 4 | C1-S2-C5-C6 59°; S2-C5-C6-O7 -75°; C5-C6-O7-C8 176°; C6-O7-C8-C9 67° | 2.02 |
| 5 | C1-S2-C5-C6 -171°; S2-C5-C6-O7 -152°; C5-C6-O7-C8 179°; C6-O7-C8-C9 173°; hydrogen bond N15-H···O7 2.04 Å | 3.09 |

### CS(=O)(=O)[C@]1(COC2CCCC2)CCN[C@@H]2CCO[C@@]2(F)C1

| conformer | shape | energy above the lowest (kcal/mol) |
| --- | --- | --- |
| 1 | C1-S2-C5-C6 -170°; S2-C5-C6-O7 -72°; C5-C6-O7-C8 159°; C6-O7-C8-C9 -80° | 0.00 |
| 2 | C1-S2-C5-C6 -175°; S2-C5-C6-O7 -179°; C5-C6-O7-C8 -175°; C6-O7-C8-C9 176° | 1.16 |
| 3 | C1-S2-C5-C6 -81°; S2-C5-C6-O7 69°; C5-C6-O7-C8 -176°; C6-O7-C8-C9 71°; hydrogen bond N15-H···O3 2.21 Å | 1.22 |
| 4 | C1-S2-C5-C6 -168°; S2-C5-C6-O7 -70°; C5-C6-O7-C8 170°; C6-O7-C8-C9 -170° | 1.25 |
| 5 | C1-S2-C5-C6 -176°; S2-C5-C6-O7 -179°; C5-C6-O7-C8 -178°; C6-O7-C8-C9 -78° | 1.43 |

### CS(=O)(=O)[C@]1(CSc2cccc(C(=O)CS)c2Br)SC[C@@H]1B(O)O

| conformer | shape | energy above the lowest (kcal/mol) |
| --- | --- | --- |
| 1 | C1-S2-C5-C6 66°; S2-C5-C6-S7 159°; C5-C6-S7-C8 -79°; C6-S7-C8-C9 -51°; C11-C12-C13-O14 -58°; hydrogen bond O23-H···O3 1.89 Å | 0.00 |
| 2 | C1-S2-C5-C6 -34°; S2-C5-C6-S7 -55°; C5-C6-S7-C8 -61°; C6-S7-C8-C9 108°; C11-C12-C13-O14 -66° | 5.05 |
| 3 | C1-S2-C5-C6 80°; S2-C5-C6-S7 -72°; C5-C6-S7-C8 -80°; C6-S7-C8-C9 -56°; C11-C12-C13-O14 65°; hydrogen bond O24-H···O4 1.96 Å | 6.50 |
| 4 | C1-S2-C5-C6 64°; S2-C5-C6-S7 154°; C5-C6-S7-C8 -79°; C6-S7-C8-C9 -55°; C11-C12-C13-O14 -133°; hydrogen bond O24-H···O3 1.89 Å | 6.67 |
| 5 | C1-S2-C5-C6 87°; S2-C5-C6-S7 171°; C5-C6-S7-C8 76°; C6-S7-C8-C9 60°; C11-C12-C13-O14 122° | 8.09 |

### CS(=O)(=O)[C@]1(Cl)C[C@H]([C@H](N)O)c2snnc2[C@H]1C(N)=O

| conformer | shape | energy above the lowest (kcal/mol) |
| --- | --- | --- |
| 1 | C1-S2-C5-Cl6 -37°; C7-C8-C9-N10 -63°; C8-C9-N10-H28 84°; C8-C9-O11-H30 163°; C16-C17-C18-N19 -34°; hydrogen bond N19-H···N15 1.93 Å | 0.00 |
| 2 | C1-S2-C5-Cl6 -31°; C7-C8-C9-N10 60°; C8-C9-N10-H28 -67°; C8-C9-O11-H30 -70°; C16-C17-C18-N19 -40°; hydrogen bond N19-H···N15 1.96 Å | 2.68 |
| 3 | C1-S2-C5-Cl6 53°; C7-C8-C9-N10 -58°; C8-C9-N10-H28 169°; C8-C9-O11-H30 176°; C16-C17-C18-N19 -151°; hydrogen bond N19-H···O3 2.02 Å | 3.17 |
| 4 | C1-S2-C5-Cl6 -167°; C7-C8-C9-N10 -66°; C8-C9-N10-H28 175°; C8-C9-O11-H30 -71°; C16-C17-C18-N19 54° | 4.70 |

### CS(=O)(=O)[C@]1(Cl)C[C@H]([C@H](N)O)c2snnc2[C@@H]1C(N)=O

| conformer | shape | energy above the lowest (kcal/mol) |
| --- | --- | --- |
| 1 | C1-S2-C5-Cl6 -69°; C7-C8-C9-N10 -73°; C8-C9-N10-H28 -78°; C8-C9-O11-H30 -67°; C16-C17-C18-N19 -44°; hydrogen bond N19-H···N10 2.23 Å | 0.00 |
| 2 | C1-S2-C5-Cl6 46°; C7-C8-C9-N10 -57°; C8-C9-N10-H28 -45°; C8-C9-O11-H30 -79°; C16-C17-C18-N19 138° | 0.73 |
| 3 | C1-S2-C5-Cl6 156°; C7-C8-C9-N10 -67°; C8-C9-N10-H28 -35°; C8-C9-O11-H30 159°; C16-C17-C18-N19 101° | 0.97 |
| 4 | C1-S2-C5-Cl6 151°; C7-C8-C9-N10 175°; C8-C9-N10-H28 175°; C8-C9-O11-H30 64°; C16-C17-C18-N19 85° | 1.71 |
| 5 | C1-S2-C5-Cl6 151°; C7-C8-C9-N10 -62°; C8-C9-N10-H28 179°; C8-C9-O11-H30 -71°; C16-C17-C18-N19 83° | 1.98 |